A relaxed molecule, calculated positions (nm). Atoms in the order of the SMILES, hydrogens last

## C[S@@](=O)CNC(=O)COc1ccccc1

Positions:
C1 0.2343 0.0176 -0.0119
S2 0.2355 0.0454 -0.1888
O3 0.1611 -0.0682 -0.2499
C4 0.1160 0.1830 -0.1923
N5 -0.0141 0.1310 -0.1633
C6 -0.0982 0.1914 -0.0762
O7 -0.0766 0.2990 -0.0234
C8 -0.2280 0.1152 -0.0525
O9 -0.2107 -0.0249 -0.0587
C10 -0.1349 -0.0813 0.0408
C11 -0.0960 -0.0145 0.1566
C12 -0.0184 -0.0820 0.2510
C13 0.0208 -0.2133 0.2303
C14 -0.0184 -0.2786 0.1134
C15 -0.0958 -0.2133 0.0190
H16 0.2815 0.1023 0.0378
H17 0.1320 0.0033 0.0225
H18 0.2921 -0.0729 0.0049
H19 0.1223 0.2238 -0.2932
H20 0.1427 0.2597 -0.1198
H21 -0.0350 0.0384 -0.1979
H22 -0.2979 0.1397 -0.1321
H23 -0.2702 0.1481 0.0422
H24 -0.1232 0.0884 0.1744
H25 0.0117 -0.0298 0.3406
H26 0.0813 -0.2644 0.3036
H27 0.0120 -0.3807 0.0955
H28 -0.1257 -0.2618 -0.0728